## Enthalpies of isomers of C14H22BrPS, calculated (isolated molecules, 298.15 K, ±0.3 kcal/mol)

isomer,ΔH relative to the lowest isomer listed (kcal/mol)
C#C[C@]1(Br)C[C@H]2CSCCC[C@@H]2[C@@H](P(C)C)C1,0.0
C#C[C@]1(Br)C[C@H]2CSCCC[C@H]2[C@@H](P(C)C)C1,1.6
C#C[C@]1(Br)C[C@H]2CSCCC[C@H]2[C@H](P(C)C)C1,1.7
C#C[C@]1(Br)C[C@H]2CSCCC[C@@H]2[C@H](P(C)C)C1,4.9